Calculated effects of one substituent (isolated molecules, 298.15 K, from a machine-learned potential, ±0.5 kcal/mol)

Bond dissociation enthalpy

| substituent | molecule | product | bond dissociation enthalpy (kcal/mol) |
| --- | --- | --- | --- |
| aminomethyl | NCCCCC(=O)O | NCC[CH]CC(=O)O + [H] | 97.8 |
| amino | NCCCC(=O)O | NC[CH]CC(=O)O + [H] | 98.7 |
| isopropyl | CC(C)CCCC(=O)O | CC(C)C[CH]CC(=O)O + [H] | 98.9 |
| hydroxy | O=C(O)CCCO | O=C(O)C[CH]CO + [H] | 99.3 |
| cyanomethyl | N#CCCCCC(=O)O | N#CCC[CH]CC(=O)O + [H] | 99.5 |
| phenyl | O=C(O)CCCc1ccccc1 | O=C(O)C[CH]Cc1ccccc1 + [H] | 99.7 |
| cyclopropyl | O=C(O)CCCC1CC1 | O=C(O)C[CH]CC1CC1 + [H] | 100.0 |
| formyl | O=CCCCC(=O)O | O=CC[CH]CC(=O)O + [H] | 100.3 |
| propargyl | C#CCCCCC(=O)O | C#CCC[CH]CC(=O)O + [H] | 100.6 |
| fluoro | O=C(O)CCCF | O=C(O)C[CH]CF + [H] | 101.0 |
| dimethoxyphosphoryloxy | COP(=O)(OC)OCCCC(=O)O | COP(=O)(OC)OC[CH]CC(=O)O + [H] | 101.1 |
| cyano | N#CCCCC(=O)O | N#CC[CH]CC(=O)O + [H] | 101.2 |

| substituent | molecule | product | bond dissociation enthalpy (kcal/mol) |
| --- | --- | --- | --- |
| vinyl | C=CCCCCS | C=C[CH]CCCS + [H] | 85.1 |
| phenyl | SCCCCc1ccccc1 | SCCC[CH]c1ccccc1 + [H] | 87.2 |
| formyl | O=CCCCCS | O=C[CH]CCCS + [H] | 90.7 |
| dimethylamino | CN(C)CCCCS | CN(C)[CH]CCCS + [H] | 91.9 |
| acetyl | CC(=O)CCCCS | CC(=O)[CH]CCCS + [H] | 92.0 |
| cyano | N#CCCCCS | N#C[CH]CCCS + [H] | 92.6 |
| hydroxy | OCCCCS | O[CH]CCCS + [H] | 93.9 |
| nitro | O=[N+]([O-])CCCCS | O=[N+]([O-])[CH]CCCS + [H] | 96.8 |
| methyl | CCCCCS | C[CH]CCCS + [H] | 98.6 |
| benzyl | SCCCCCc1ccccc1 | SCCC[CH]Cc1ccccc1 + [H] | 98.9 |
| fluoro | FCCCCS | F[CH]CCCS + [H] | 99.4 |
| trifluoromethyl | FC(F)(F)CCCCS | FC(F)(F)[CH]CCCS + [H] | 102.0 |

Proton affinity

| substituent | molecule | product | proton affinity (kcal/mol) |
| --- | --- | --- | --- |
| H | CC(N)(C#N)CCO | CC([NH3+])(C#N)CCO | 216.9 |
| 4-pyridyl | N#CC(N)(CCO)Cc1ccncc1 | N#CC([NH3+])(CCO)Cc1ccncc1 | 217.6 |
| tert-butyl | CC(C)(C)CC(N)(C#N)CCO | CC(C)(C)CC([NH3+])(C#N)CCO | 220.2 |
| cyclopropyl | N#CC(N)(CCO)CC1CC1 | N#CC([NH3+])(CCO)CC1CC1 | 221.4 |
| isopropenyl | C=C(C)CC(N)(C#N)CCO | C=C(C)CC([NH3+])(C#N)CCO | 222.2 |
| 2-oxopropyl | CC(=O)CCC(N)(C#N)CCO | CC(=O)CCC([NH3+])(C#N)CCO | 229.5 |